# Reaction energies (computed, isolated molecules, 298.15 K, ±0.9 kcal/mol)

| reaction | reaction enthalpy (kcal/mol) | Gibbs energy of reaction (kcal/mol) |
| --- | --- | --- |
| FC(F)(CCc1coc2ccncc12)c1ncno1 + methane, C -> CC(F)(F)c1ncno1 + CCc1coc2ccncc12 | 2.9 | -0.8 |
| FC(F)(CCc1coc2ccncc12)c1ncno1 + nitric acid, O[N+](=O)[O-] -> O=[N+]([O-])c1cc2occ(CCC(F)(F)c3ncno3)c2cn1 + water, O | -28.5 | -26.9 |
| N#CCCCCCC#N + methane, C -> CCC#N + CCCCC#N | 2.7 | 0.1 |
| N#CCCCCCC#N + chlorine, ClCl -> N#CCCCCC(Cl)C#N + hydrogen chloride, Cl | -23.8 | -23.6 |
| Brc1ccc2ccc(-c3ccccc3)cc2n1 + nitric acid, O[N+](=O)[O-] -> O=[N+]([O-])c1ccccc1-c1ccc2ccc(Br)nc2c1 + water, O | -26.0 | -24.2 |
| Brc1ccc2ccc(-c3ccccc3)cc2n1 + chlorine, ClCl -> Clc1cccc(-c2ccc3ccc(Br)nc3c2)c1 + hydrogen chloride, Cl | -29.3 | -28.6 |
| NCC(=O)SCc1ccc(N)cc1 + nitric acid, O[N+](=O)[O-] -> NCC(=O)SCc1ccc(N)cc1[N+](=O)[O-] + water, O | -29.1 | -27.1 |
| NCC(=O)SCc1ccc(N)cc1 + hydrogen peroxide, OO -> NCC(=O)S(=O)Cc1ccc(N)cc1 + water, O | -44.3 | -41.9 |
| CCC1CC(Cl)C(=O)O1 + methane, C -> ethane, CC + CC1CC(Cl)C(=O)O1 | 2.9 | 2.1 |
| CCC1CC(Cl)C(=O)O1 + chlorine, ClCl -> CCC1OC(=O)C(Cl)C1Cl + hydrogen chloride, Cl | -27.3 | -26.4 |
| O=C(Cc1n[nH]c(B(O)O)n1)c1cccnc1 + chlorine, ClCl -> O=C(Cc1n[nH]c(B(O)O)n1)c1ccc(Cl)nc1 + hydrogen chloride, Cl | -30.8 | -30.1 |
| O=C(Cc1n[nH]c(B(O)O)n1)c1cccnc1 + methane, C -> 3-methylpyridine, Cc1cccnc1 + O=CCc1n[nH]c(B(O)O)n1 | 9.9 | 5.7 |
| O=C(Nc1ccccc1)c1nccc2cn[nH]c12 + nitric acid, O[N+](=O)[O-] -> O=C(Nc1ccccc1)c1ncc([N+](=O)[O-])c2cn[nH]c12 + water, O | -27.2 | -25.7 |
| O=C(Nc1ccccc1)c1nccc2cn[nH]c12 + chlorine, ClCl -> O=C(Nc1ccccc1)c1nccc2c(Cl)n[nH]c12 + hydrogen chloride, Cl | -27.2 | -26.6 |
| CC(=O)Nc1ccc(-c2ccccc2)cn1 + water, O -> acetic acid, CC(=O)O + Nc1ccc(-c2ccccc2)cn1 | 1.8 | 0.3 |
| CC(=O)Nc1ccc(-c2ccccc2)cn1 + nitric acid, O[N+](=O)[O-] -> CC(=O)Nc1cc([N+](=O)[O-])c(-c2ccccc2)cn1 + water, O | -24.1 | -22.9 |